# Calculated bond lengths and angles (gas phase, atoms numbered as in the SMILES, hydrogens last)

## CCc1cnc(O)cn1

| bond | length (Å) |
| --- | --- |
| C1-C2 | 1.526 |
| C2-C3 | 1.499 |
| C3:C4 | 1.385 |
| C4:N5 | 1.341 |
| N5:C6 | 1.315 |
| C6-O7 | 1.347 |
| C6:C8 | 1.401 |
| C8:N9 | 1.321 |
| N9:C3 | 1.346 |

| angle | value (degrees) |
| --- | --- |
| C1-C2-C3 | 111.8 |
| C2-C3-C4 | 122.5 |
| C2-C3-N9 | 117.3 |
| C4-C3-N9 | 120.2 |
| C3-C4-N5 | 122.7 |
| C4-N5-C6 | 116.1 |
| N5-C6-O7 | 118.8 |
| N5-C6-C8 | 122.4 |
| O7-C6-C8 | 118.7 |
| C6-C8-N9 | 121.0 |
| C8-N9-C3 | 117.7 |

## O=Cc1cnc([N+](=O)[O-])cn1

| bond | length (Å) |
| --- | --- |
| O1=C2 | 1.206 |
| C2-C3 | 1.491 |
| C3:C4 | 1.395 |
| C4:N5 | 1.331 |
| N5:C6 | 1.315 |
| C6-N7 | 1.485 |
| N7=O8 | 1.212 |
| N7-O9 | 1.225 |
| C6:C10 | 1.390 |
| C10:N11 | 1.331 |
| N11:C3 | 1.334 |

| angle | value (degrees) |
| --- | --- |
| O1-C2-C3 | 122.7 |
| C2-C3-C4 | 121.3 |
| C2-C3-N11 | 116.2 |
| C4-C3-N11 | 122.4 |
| C3-C4-N5 | 121.2 |
| C4-N5-C6 | 115.3 |
| N5-C6-N7 | 116.2 |
| N5-C6-C10 | 124.9 |
| N7-C6-C10 | 118.9 |
| C6-N7-O8 | 118.0 |
| C6-N7-O9 | 115.7 |
| O8-N7-O9 | 126.3 |
| C6-C10-N11 | 119.6 |
| C10-N11-C3 | 116.6 |

## CC(=O)c1cscc1C=O

| bond | length (Å) |
| --- | --- |
| C1-C2 | 1.508 |
| C2=O3 | 1.216 |
| C2-C4 | 1.485 |
| C4:C5 | 1.373 |
| C5:S6 | 1.704 |
| S6:C7 | 1.701 |
| C7:C8 | 1.370 |
| C8-C9 | 1.486 |
| C9=O10 | 1.213 |
| C8:C4 | 1.439 |

| angle | value (degrees) |
| --- | --- |
| C1-C2-O3 | 121.0 |
| C1-C2-C4 | 117.7 |
| O3-C2-C4 | 121.3 |
| C2-C4-C5 | 122.6 |
| C2-C4-C8 | 125.9 |
| C5-C4-C8 | 111.5 |
| C4-C5-S6 | 112.3 |
| C5-S6-C7 | 92.1 |
| S6-C7-C8 | 112.3 |
| C7-C8-C9 | 120.1 |
| C7-C8-C4 | 111.8 |
| C9-C8-C4 | 128.1 |
| C8-C9-O10 | 121.5 |

## N#Cc1cccc(Oc2ccc3ccccc3c2)c1

| bond | length (Å) |
| --- | --- |
| N1#C2 | 1.158 |
| C2-C3 | 1.435 |
| C3:C4 | 1.393 |
| C4:C5 | 1.390 |
| C5:C6 | 1.386 |
| C6:C7 | 1.394 |
| C7-O8 | 1.366 |
| O8-C9 | 1.383 |
| C9:C10 | 1.412 |
| C10:C11 | 1.369 |
| C11:C12 | 1.418 |
| C12:C13 | 1.415 |
| C13:C14 | 1.371 |
| C14:C15 | 1.412 |
| C15:C16 | 1.371 |
| C16:C17 | 1.416 |
| C17:C18 | 1.417 |
| C7:C19 | 1.389 |
| C19:C3 | 1.398 |
| C18:C9 | 1.365 |
| C17:C12 | 1.418 |

| angle | value (degrees) |
| --- | --- |
| N1-C2-C3 | 179.8 |
| C2-C3-C4 | 119.6 |
| C2-C3-C19 | 119.0 |
| C4-C3-C19 | 121.3 |
| C3-C4-C5 | 118.9 |
| C4-C5-C6 | 120.6 |
| C5-C6-C7 | 119.9 |
| C6-C7-O8 | 116.0 |
| C6-C7-C19 | 120.6 |
| O8-C7-C19 | 123.3 |
| C7-O8-C9 | 118.1 |
| O8-C9-C10 | 119.7 |
| O8-C9-C18 | 118.5 |
| C10-C9-C18 | 121.7 |